## Calculated interaction energies (gas phase, molecules kept rigid in the shapes that they have in contact, zero with the same shapes far apart, ±0.004 eV)

### C[Si](C)(C)CP and thiophene, c1ccsc1, P···S

distance (Å),interaction energy (eV)
3.44,-0.119
3.64,-0.184
3.84,-0.199
4.04,-0.190
4.24,-0.171
4.54,-0.137
4.84,-0.106
5.34,-0.067
5.84,-0.043
6.84,-0.019
7.84,-0.009
9.84,-0.003

### CO[C@@H]1CCO1 and hydrogen fluoride, F, O···H

distance (Å),interaction energy (eV)
1.23,-0.032
1.43,-0.421
1.63,-0.498
1.83,-0.460
2.03,-0.388
2.33,-0.280
2.63,-0.197
3.13,-0.111
3.63,-0.067
4.63,-0.028
5.63,-0.014
7.63,-0.005

### COCC[SiH3] and trimethylamine, CN(C)C, Si···C

distance (Å),interaction energy (eV)
3.93,-0.145
4.13,-0.182
4.33,-0.191
4.53,-0.184
4.73,-0.168
5.03,-0.138
5.33,-0.108
5.83,-0.069
6.33,-0.043
7.33,-0.017
8.33,-0.008
10.33,-0.002

### O=NCCCO and ammonia, N, H···N

distance (Å),interaction energy (eV)
1.54,-0.121
1.74,-0.295
1.94,-0.333
2.14,-0.313
2.34,-0.273
2.64,-0.210
2.94,-0.157
3.44,-0.098
3.94,-0.064
4.94,-0.030
5.94,-0.016
7.94,-0.007

### C=C[SiH3] and ethylene oxide, C1CO1, Si···O

distance (Å),interaction energy (eV)
2.74,-0.063
2.94,-0.120
3.14,-0.133
3.34,-0.125
3.54,-0.110
3.84,-0.084
4.14,-0.062
4.64,-0.036
5.14,-0.022
6.14,-0.008
7.14,-0.004
9.14,-0.001

### C[C@@H](CO)CCl and acetylene, C#C, Cl···H

distance (Å),interaction energy (eV)
2.35,-0.131
2.55,-0.197
2.75,-0.212
2.95,-0.203
3.15,-0.181
3.45,-0.142
3.75,-0.106
4.25,-0.061
4.75,-0.033
5.75,-0.009
6.75,-0.003
8.75,0.000